**Tautomers, calculated (isolated molecules, 298.15 K, ±0.9 kcal/mol)**

{"tautomer_a": "CN(C(=N)O)c1cnc(Cc2cncc3ccccc23)nn1", "tautomer_b": "CN(C(N)=O)c1cnc(Cc2cncc3ccccc23)nn1", "delta_h_a_to_b_kcal_per_mol": -14.6, "delta_g_a_to_b_kcal_per_mol": -14.9, "b_at_equilibrium": ">99"}